## Conformers, computed (gas phase, atoms numbered as in the SMILES, hydrogens last, ±0.1 kcal/mol)

### CN(C)[C@H]1N[C@@H](CO)[C@H](NN)[C@H]1C(N)=O

conformer	shape	relative energy (kcal/mol)
1	C1-N2-C4-N5 67°; N5-C6-C7-O8 62°; C6-C7-O8-H27 172°; C6-C9-N10-N11 -75°; C9-N10-N11-H30 -90°; hydrogen bond N14-H···N2 1.96 Å	0.00
2	C1-N2-C4-N5 172°; N5-C6-C7-O8 52°; C6-C7-O8-H27 -38°; C6-C9-N10-N11 -72°; C9-N10-N11-H30 149°; hydrogen bond O8-H···N5 2.24 Å; hydrogen bond N14-H···N2 2.02 Å	0.82
3	C1-N2-C4-N5 49°; N5-C6-C7-O8 77°; C6-C7-O8-H27 75°; C6-C9-N10-N11 84°; C9-N10-N11-H30 94°; hydrogen bond N14-H···N2 1.99 Å	1.64
4	C1-N2-C4-N5 179°; N5-C6-C7-O8 -173°; C6-C7-O8-H27 -165°; C6-C9-N10-N11 170°; C9-N10-N11-H30 -27°; hydrogen bond N14-H···N2 1.95 Å	2.51
5	C1-N2-C4-N5 179°; N5-C6-C7-O8 -63°; C6-C7-O8-H27 42°; C6-C9-N10-N11 171°; C9-N10-N11-H30 -82°; hydrogen bond N5-H···O15 2.21 Å	3.91

### COC[C@H](Oc1ccccc1)c1ccccc1

conformer	shape	relative energy (kcal/mol)
1	C1-O2-C3-C4 175°; O2-C3-C4-O5 -69°; C3-C4-O5-C6 163°; C4-O5-C6-C7 7°; C3-C4-C12-C13 -87°	0.00
2	C1-O2-C3-C4 -180°; O2-C3-C4-O5 67°; C3-C4-O5-C6 165°; C4-O5-C6-C7 1°; C3-C4-C12-C13 -90°	1.02
3	C1-O2-C3-C4 -81°; O2-C3-C4-O5 74°; C3-C4-O5-C6 164°; C4-O5-C6-C7 -177°; C3-C4-C12-C13 -83°	1.34
4	C1-O2-C3-C4 176°; O2-C3-C4-O5 -70°; C3-C4-O5-C6 120°; C4-O5-C6-C7 -48°; C3-C4-C12-C13 -84°	1.83

### CC(C)/C=C/C=C/C=C/Cl

conformer	shape	relative energy (kcal/mol)
1	C1-C2-C4-C5 119°; C4-C5-C6-C7 180°; C6-C7-C8-C9 180°	0.00
2	C1-C2-C4-C5 -122°; C4-C5-C6-C7 -179°; C6-C7-C8-C9 -179°	0.27
3	C1-C2-C4-C5 -120°; C4-C5-C6-C7 30°; C6-C7-C8-C9 -179°	3.11
4	C1-C2-C4-C5 -121°; C4-C5-C6-C7 179°; C6-C7-C8-C9 -33°	3.11
5	C1-C2-C4-C5 -118°; C4-C5-C6-C7 -33°; C6-C7-C8-C9 -35°	6.00

### CC(C)/C=C/C=C/C=C\Cl

conformer	shape	relative energy (kcal/mol)
1	C1-C2-C4-C5 119°; C4-C5-C6-C7 -180°; C6-C7-C8-C9 -179°	0.00
2	C1-C2-C4-C5 3°; C4-C5-C6-C7 -179°; C6-C7-C8-C9 -179°	0.27
3	C1-C2-C4-C5 -118°; C4-C5-C6-C7 -28°; C6-C7-C8-C9 -180°	3.09
4	C1-C2-C4-C5 -120°; C4-C5-C6-C7 -180°; C6-C7-C8-C9 5°	3.68
5	C1-C2-C4-C5 -123°; C4-C5-C6-C7 180°; C6-C7-C8-C9 -10°	3.97

### CC(C)/C=C/C=C\C=C/Cl

conformer	shape	relative energy (kcal/mol)
1	C1-C2-C4-C5 119°; C4-C5-C6-C7 -180°; C6-C7-C8-C9 180°	0.00
2	C1-C2-C4-C5 -4°; C4-C5-C6-C7 178°; C6-C7-C8-C9 180°	0.24
3	C1-C2-C4-C5 120°; C4-C5-C6-C7 42°; C6-C7-C8-C9 -172°	2.88
4	C1-C2-C4-C5 -3°; C4-C5-C6-C7 -43°; C6-C7-C8-C9 172°	3.33

### O=C[C@]1([N+](=O)[O-])CCNC1

conformer	shape	relative energy (kcal/mol)
1	O1-C2-C3-N4 -177°; C2-C3-N4-O5 -146°	0.00
2	O1-C2-C3-N4 150°; C2-C3-N4-O5 -28°	0.32
3	O1-C2-C3-N4 -122°; C2-C3-N4-O5 103°	3.19